Computed enthalpies of isomers (gas phase, 298.15 K)

C5H8FP (±0.014 eV):

isomer: ΔH relative to the lowest isomer listed (eV)
CP(C)[C@@H]1C=C1F: 0.838
C#CC[P@@H]CCF: 0.000

C8H7NO4 (±0.02 eV):

COC(=O)c1ccnc(C(=O)O)c1: 0.085
CC(=O)Oc1cc(C(=O)O)ccn1: 0.000

C17H22N2O2S2 (±0.014 eV):

NS(=O)(=O)c1ccnc(C#C[C@@H]2CSCC[C@H]3CCCC[C@@H]32)c1: 0.107
NS(=O)(=O)c1ccnc(C#C[C@@H]2CSCC[C@@H]3CCCC[C@@H]32)c1: 0.098
NS(=O)(=O)c1ccnc(C#C[C@@H]2CSCC[C@H]3CCCC[C@H]32)c1: 0.031
NS(=O)(=O)c1ccnc(C#C[C@@H]2CSCC[C@@H]3CCCC[C@H]32)c1: 0.000

C13H17F2NO4S (±0.013 eV):

NC(=O)[C@@H]1S[C@@H]2CC[C@@H](OCOC(=O)C3CC3)[C@]21C(F)F: 1.083
NC(=O)[C@@H]1S[C@@H]2CC[C@H](OCOC(=O)C3CC3)[C@@]21C(F)F: 0.076
NC(=O)[C@@H]1S[C@@H]2CC[C@@H](OCOC(=O)C3CC3)[C@@]21C(F)F: 0.000

C11H8F3NO (±0.03 eV):

C/C(=C/c1ccc(C#N)cc1)OC(F)(F)F: 1.021
N#Cc1ccc(CC(=O)CC(F)(F)F)cc1: 0.574
CC(=O)c1ccc2c(C(F)(F)F)c[nH]c2c1: 0.000

C15H18N2O (±0.012 eV):

C=C[C@@H](OC/C=C\c1ccc(C#N)cc1)N(C)C: 0.098
C=C[C@@H](OC/C=C/c1ccc(C#N)cc1)N(C)C: 0.000

C12H18ClN3O2 (±0.012 eV):

O=C(C#C[C@@H]1C[C@H](Cl)NCN1)N[C@H]1CCCCO1: 0.438
O=C(C#C[C@@H]1C[C@H](Cl)NCN1)N[C@@H]1CCCCO1: 0.252
O=C(C#C[C@@H]1C[C@@H](Cl)NCN1)N[C@H]1CCCCO1: 0.000

C13H19N3O2S (±0.013 eV):

CO[C@@H]1CC[C@H]2CNO[C@@H]2C[C@@H]1/N=C\c1cncs1: 0.386
CO[C@@H]1CC[C@@H]2CNO[C@H]2C[C@@H]1/N=C\c1cncs1: 0.385
CO[C@@H]1CC[C@H]2CNO[C@@H]2C[C@@H]1/N=C/c1cncs1: 0.147
CO[C@@H]1CC[C@@H]2CNO[C@@H]2C[C@H]1/N=C/c1cncs1: 0.000